Computed electron affinities of radicals (isolated molecules, 298.15 K, ±0.02 eV):

| radical | anion | electron affinity (eV) |
| --- | --- | --- |
| [CH2]S(=O)C(F)CC#N | [CH2-]S(=O)C(F)CC#N | 2.455 |
| CS(=O)[C](F)CC#N | CS(=O)[C-](F)CC#N | 2.302 |
| CS(=O)C(F)[CH]C#N | CS(=O)C(F)[CH-]C#N | 2.740 |
| [CH2]S(=O)C(F)C[N+](=O)[O-] | [CH2-]S(=O)C(F)C[N+](=O)[O-] | 2.557 |
| CS(=O)[C](F)C[N+](=O)[O-] | CS(=O)[C-](F)C[N+](=O)[O-] | 2.373 |
| CSC(F)[CH]S(C)(=O)=O | CSC(F)[CH-]S(C)(=O)=O | 2.859 |
| [CH2]S(=O)(=O)CC(F)SC | [CH2-]S(=O)(=O)CC(F)SC | 2.433 |
| CSCC(F)[CH]C#N | CSCC(F)[CH-]C#N | 2.304 |